**Reaction energies (computed, isolated molecules, 298.15 K, ±0.02 eV)**

reaction	type	ΔH (eV)	Gibbs energy of reaction (eV)
CSC(C)CN(C)C + chlorine, ClCl ⇌ CSC(C)C(Cl)N(C)C + hydrogen chloride, Cl	chlorination of a saturated carbon	-1.545	-1.489
CSC(C)CN(C)C + methane, C ⇌ ethane, CC + CSCCN(C)C	exchange of groups with methane	0.190	0.146
CSC(C)CN(C)C + chlorine, ClCl ⇌ CSC(C)CN(C)CCl + hydrogen chloride, Cl	chlorination of a saturated carbon	-1.520	-1.475
CSC(C)CN(C)C + hydrogen peroxide, OO ⇌ CC(CN(C)C)S(C)=O + water, O	oxidation of the sulfur atom with hydrogen peroxide	-2.302	-2.206
C#CCC1COOO1 + chlorine, ClCl ⇌ C#CCC1(Cl)COOO1 + hydrogen chloride, Cl	chlorination of a saturated carbon	-1.226	-1.201
C#CCC1COOO1 + chlorine, ClCl ⇌ C#CC(Cl)C1COOO1 + hydrogen chloride, Cl	chlorination of a saturated carbon	-1.034	-1.013
C#CCC1COOO1 + methane, C ⇌ acetylene, C#C + CCC1COOO1	exchange of groups with methane	0.286	0.288
C#CCC1COOO1 + hydrogen, [H][H] ⇌ C=CCC1COOO1	hydrogenation of the C#C bond to C=C	-1.728	-1.356
BCc1ccc(F)cc1 + chlorine, ClCl ⇌ BCc1ccc(F)c(Cl)c1 + hydrogen chloride, Cl	chlorination of the aromatic ring	-1.150	-1.133
BCc1ccc(F)cc1 + methane, C ⇌ BC + Cc1ccc(F)cc1	exchange of groups with methane	0.072	-0.050
BCc1ccc(F)cc1 + nitric acid, O[N+](=O)[O-] ⇌ BCc1ccc(F)c([N+](=O)[O-])c1 + water, O	nitration of the aromatic ring with nitric acid	-0.976	-0.923
2-cyanothiophene, N#Cc1cccs1 + chlorine, ClCl ⇌ N#Cc1cc(Cl)cs1 + hydrogen chloride, Cl	chlorination of the aromatic ring	-1.137	-1.121
2-cyanothiophene, N#Cc1cccs1 + nitric acid, O[N+](=O)[O-] ⇌ N#Cc1sccc1[N+](=O)[O-] + water, O	nitration of the aromatic ring with nitric acid	-1.004	-0.947
2-cyanothiophene, N#Cc1cccs1 + nitric acid, O[N+](=O)[O-] ⇌ N#Cc1cc([N+](=O)[O-])cs1 + water, O	nitration of the aromatic ring with nitric acid	-1.126	-1.073
2-cyanothiophene, N#Cc1cccs1 + methane, C ⇌ hydrogen cyanide, C#N + 2-methylthiophene, Cc1cccs1	exchange of groups with methane	0.323	0.284
CC(C#N)CCCl + water, O ⇌ CC(CCCl)C(N)=O	addition of water to the C≡N bond	-0.792	-0.296
CC(C#N)CCCl + methane, C ⇌ CC(C)C#N + chloroethane, CCCl	exchange of groups with methane	0.119	0.027
CC(C#N)CCCl ⇌ C=CC(C)C#N + hydrogen chloride, Cl	loss of hydrogen chloride	0.689	0.230
CC(C#N)CCCl + water, O ⇌ CC(C#N)CCO + hydrogen chloride, Cl	exchange of chlorine for hydroxyl	0.240	0.252
c1nsc2c1CCCN2 + chlorine, ClCl ⇌ Clc1nsc2c1CCCN2 + hydrogen chloride, Cl	chlorination of the aromatic ring	-1.344	-1.324
c1nsc2c1CCCN2 + chlorine, ClCl ⇌ ClC1CCNc2sncc21 + hydrogen chloride, Cl	chlorination of a saturated carbon	-1.361	-1.338
c1nsc2c1CCCN2 + nitric acid, O[N+](=O)[O-] ⇌ O=[N+]([O-])c1nsc2c1CCCN2 + water, O	nitration of the aromatic ring with nitric acid	-1.210	-1.151
c1nsc2c1CCCN2 + chlorine, ClCl ⇌ ClC1CCc2cnsc2N1 + hydrogen chloride, Cl	chlorination of a saturated carbon	-1.482	-1.454
CC=C=CO + chlorine, ClCl ⇌ OC=C=CCCl + hydrogen chloride, Cl	chlorination of a saturated carbon	-1.176	-1.159
CC=C=CO + hydrogen bromide, Br ⇌ CC(Br)C=CO	addition of hydrogen bromide to the C=C bond	-1.376	-0.892
CC=C=CO + bromine, BrBr ⇌ CC=C(Br)C(O)Br	addition of bromine to the C=C bond	-1.820	-1.323
CC=C=CO + water, O ⇌ CCC(O)=CO	addition of water to the C=C bond	-1.187	-0.687
BCOC(C)=O + methane, C ⇌ BCOC=O + ethane, CC	exchange of groups with methane	0.425	0.422
BCOC(C)=O + water, O ⇌ BCO + acetic acid, CC(=O)O	hydrolysis of the C(=O)-O bond	0.209	0.170
C=CCC#CCS + hydrogen chloride, Cl ⇌ CC(Cl)CC#CCS	addition of hydrogen chloride to the C=C bond	-0.782	-0.314
C=CCC#CCS + hydrogen, [H][H] ⇌ CCCC#CCS	hydrogenation of the C=C bond	-1.329	-0.959
C=CCC#CCS + methane, C ⇌ propene, C=CC + CC#CCS	exchange of groups with methane	0.079	-0.031
C=CCC#CCS + hydrogen bromide, Br ⇌ CC(Br)CC#CCS	addition of hydrogen bromide to the C=C bond	-0.856	-0.384
O=CCC(=O)NCCO + chlorine, ClCl ⇌ O=CC(Cl)C(=O)NCCO + hydrogen chloride, Cl	chlorination of a saturated carbon	-1.056	-1.025
O=CCC(=O)NCCO + methane, C ⇌ CC(=O)NCCO + acetaldehyde, CC=O	exchange of groups with methane	0.099	-0.029
O=CCC(=O)NCCO + methylamine, CN ⇌ CN=CCC(=O)NCCO + water, O	imine formation with methylamine	-0.182	-0.133
O=CCC(=O)NCCO ⇌ C=CNC(=O)CC=O + water, O	loss of water	0.320	-0.183
O=C(F)CCO + methane, C ⇌ 1-propanol, CCCO + O=CF	exchange of groups with methane	0.529	0.431
O=C(F)CCO + chlorine, ClCl ⇌ O=C(F)CC(O)Cl + hydrogen chloride, Cl	chlorination of a saturated carbon	-1.382	-1.346
O=C(F)CCO ⇌ C=CC(=O)F + water, O	loss of water	0.446	-0.034
O=C(F)CCO ⇌ O=CCC(=O)F + hydrogen, [H][H]	loss of hydrogen from the alcohol	0.948	0.529
SN1CCC(Br)C1 ⇌ SN1C=CCC1 + hydrogen bromide, Br	loss of hydrogen bromide	0.549	0.086
SN1CCC(Br)C1 + chlorine, ClCl ⇌ SN1CC(Br)CC1Cl + hydrogen chloride, Cl	chlorination of a saturated carbon	-1.485	-1.450
SN1CCC(Br)C1 + hydrogen chloride, Cl ⇌ SN1CCC(Cl)C1 + hydrogen bromide, Br	exchange of bromine for chlorine	0.069	0.060
SN1CCC(Br)C1 + ammonia, N ⇌ NC1CCN(S)C1 + hydrogen bromide, Br	exchange of bromine for amino	0.144	0.166